Reaction enthalpies from bond strengths (calculated, isolated molecules, 298.15 K, bond dissociation enthalpies in kJ/mol, machine-learned potential, ±2 kJ/mol)

COCC(C)[N+](=O)[O-] + Cl → COCC(Cl)[N+](=O)[O-] + C; broken C-C in COCC(C)[N+](=O)[O-] 384.2, Cl-H in Cl 431.1; formed C-Cl in COCC(Cl)[N+](=O)[O-] 333.1, C-H in C 438.0; ΔH 815.3 - 771.1 = 44.2 kJ/mol

CC(C)(CCSC1CCSCC1)c1ncsn1 + ClCl → CC(C)(CC(Cl)SC1CCSCC1)c1ncsn1 + Cl; broken C-H in CC(C)(CCSC1CCSCC1)c1ncsn1 381.4, Cl-Cl in ClCl 242.0; formed C-Cl in CC(C)(CC(Cl)SC1CCSCC1)c1ncsn1 298.0, H-Cl in Cl 431.1; ΔH 623.4 - 729.1 = -105.7 kJ/mol